Bond dissociation enthalpy by substituent (computed, gas phase, 298.15 K, ±0.5 kcal/mol):

| substituent | molecule | product | bond dissociation enthalpy (kcal/mol) |
| --- | --- | --- | --- |
| tert-butyl | CC(CN)CC(C)(C)C | [CH3] + CC(C)(C)C[CH]CN | 86.4 |
| bromo | CC(CN)CBr | [CH3] + NC[CH]CBr | 86.6 |
| methylsulfonyl | CC(CN)CS(C)(=O)=O | [CH3] + CS(=O)(=O)C[CH]CN | 87.4 |
| hydroxymethyl | CC(CN)CCO | [CH3] + NC[CH]CCO | 87.5 |
| methylthio | CSCC(C)CN | CSC[CH]CN + [CH3] | 87.7 |
| mercapto | CC(CN)CS | [CH3] + NC[CH]CS | 87.9 |
| aminomethyl | CC(CN)CCN | [CH3] + NC[CH]CCN | 88.1 |
| isopropyl | CC(C)CC(C)CN | CC(C)C[CH]CN + [CH3] | 88.1 |
| ethyl | CCCC(C)CN | CCC[CH]CN + [CH3] | 88.1 |
| carbamoyl | CC(CN)CC(N)=O | [CH3] + NC[CH]CC(N)=O | 88.1 |
| chloro | CC(CN)CCl | [CH3] + NC[CH]CCl | 88.1 |
| methyl | CCC(C)CN | CC[CH]CN + [CH3] | 88.2 |
| carboxy | CC(CN)CC(=O)O | [CH3] + NC[CH]CC(=O)O | 88.4 |
| H | CC(C)CN | [CH3] + C[CH]CN | 88.7 |
| benzyl | CC(CN)CCc1ccccc1 | [CH3] + NC[CH]CCc1ccccc1 | 88.8 |
| cyclopropyl | CC(CN)CC1CC1 | [CH3] + NC[CH]CC1CC1 | 88.9 |
| nitro | CC(CN)C[N+](=O)[O-] | [CH3] + NC[CH]C[N+](=O)[O-] | 89.1 |
| vinyl | C=CCC(C)CN | C=CC[CH]CN + [CH3] | 89.1 |
| dimethylamino | CC(CN)CN(C)C | [CH3] + CN(C)C[CH]CN | 89.3 |
| amino | CC(CN)CN | [CH3] + NC[CH]CN | 89.3 |
| trifluoromethyl | CC(CN)CC(F)(F)F | [CH3] + NC[CH]CC(F)(F)F | 89.3 |
| fluoro | CC(CN)CF | [CH3] + NC[CH]CF | 89.6 |
| formyl | CC(CN)CC=O | [CH3] + NC[CH]CC=O | 89.8 |
| phenyl | CC(CN)Cc1ccccc1 | [CH3] + NC[CH]Cc1ccccc1 | 89.8 |
| methoxycarbonyl | COC(=O)CC(C)CN | COC(=O)C[CH]CN + [CH3] | 90.1 |
| methoxy | COCC(C)CN | COC[CH]CN + [CH3] | 90.1 |
| acetyl | CC(=O)CC(C)CN | CC(=O)C[CH]CN + [CH3] | 90.2 |
| ethynyl | C#CCC(C)CN | C#CC[CH]CN + [CH3] | 90.3 |
| acetamido | CC(=O)NCC(C)CN | CC(=O)NC[CH]CN + [CH3] | 90.6 |
| hydroxy | CC(CN)CO | [CH3] + NC[CH]CO | 90.7 |
| cyano | CC(CN)CC#N | [CH3] + N#CC[CH]CN | 91.2 |
| acetoxy | CC(=O)OCC(C)CN | CC(=O)OC[CH]CN + [CH3] | 91.3 |